# Heats of reaction (calculated, isolated molecules, 298.15 K, ±3 kJ/mol)

reaction: type; ΔH (kJ/mol)
N#Cc1cc(C(F)(F)F)[nH]n1 + O[N+](=O)[O-] → N#Cc1n[nH]c(C(F)(F)F)c1[N+](=O)[O-] + O: nitration of the aromatic ring with nitric acid; -77.1